## Isomers (computed, gas phase, 298.15 K, machine-learned potential, ±0.012 eV)

### C11H17ClN4O7

isomer: relative enthalpy (eV)
CO[C@@]1(Cl)OC[C@@H]2CNC[C@@](C(N)=O)([N+](=O)[O-])[C@]21N(C)C(=O)O: 0.435
CO[C@@]1(Cl)OC[C@@H]2CNC[C@](C(N)=O)([N+](=O)[O-])[C@]21N(C)C(=O)O: 0.395
CO[C@@]1(Cl)OC[C@@H]2CNC[C@](C(N)=O)([N+](=O)[O-])[C@@]21N(C)C(=O)O: 0.247
CO[C@@]1(Cl)OC[C@@H]2CNC[C@@](C(N)=O)([N+](=O)[O-])[C@@]21N(C)C(=O)O: 0.000

### C9H17N3O

NC(=O)[C@@H]1NC[C@@H]2CCCC[C@@H]2N1: 0.323
NC(=O)[C@@H]1NC[C@H]2CCCC[C@H]2N1: 0.105
NC(=O)[C@@H]1NC[C@@H]2CCCC[C@H]2N1: 0.012
NC(=O)[C@@H]1NC[C@H]2CCCC[C@@H]2N1: 0.000